## Calculated reaction enthalpies from bond strengths (isolated molecules, 298.15 K, bond dissociation enthalpies in kcal/mol, from a machine-learned potential, ±0.6 kcal/mol)

NC(=O)CC(=O)OCCc1ccccc1 + [H][H] -> CC(=O)OCCc1ccccc1 + NC=O: ΔH -2.7 kcal/mol
  broken: C-C in NC(=O)CC(=O)OCCc1ccccc1 85.5, H-H in [H][H] 104.1
  formed: C-H in CC(=O)OCCc1ccccc1 98.5, C-H in NC=O 93.8